**Proton affinities, calculated (isolated molecules, 298.15 K, ±0.6 kcal/mol)**

**C=CC(CC(=O)O)NC=Cc1ccc(F)cc1**

ion formed	atom	proton affinity (kcal/mol)
C=CC(CC(=O)O)[NH2+]C=Cc1ccc(F)cc1	N	224.8

**C=CC(CC(=O)O)NC=Cc1ccc(OC)cc1**

ion formed	atom	proton affinity (kcal/mol)
C=CC(CC(=O)O)[NH2+]C=Cc1ccc(OC)cc1	N	230.0
C=CC(CC(=O)O)NC=Cc1ccc([OH+]C)cc1	O	196.8

**C=CC(CC(C)=O)NC=CC**

ion formed	atom	proton affinity (kcal/mol)
C=CC(CC(C)=O)[NH2+]C=CC	N	229.3

**C=CC(CC(C)=O)NC=COC(C)=O**

ion formed	atom	proton affinity (kcal/mol)
C=CC(CC(C)=O)[NH2+]C=COC(C)=O	N	228.2

**C=CC(CC)NC=CCC#N**

ion formed	atom	proton affinity (kcal/mol)
C=CC(CC)[NH2+]C=CCC#N	N	219.2
C=CC(CC)NC=CCC#[NH+]	N	198.6

**C=CC(CCO)NC=COC(F)(F)F**

ion formed	atom	proton affinity (kcal/mol)
C=CC(CCO)[NH2+]C=COC(F)(F)F	N	224.2